Conformers, computed (isolated molecules, atoms numbered as in the SMILES, hydrogens last, from a machine-learned potential, ±0.1 kcal/mol)

CO[C@]12CCC[C@@H]1SCS2

conformer,shape,energy above the lowest (kcal/mol)
1,C1-O2-C3-C4 -67°,0.00
2,C1-O2-C3-C4 -170°,2.14
3,C1-O2-C3-C4 57°,7.01

CO[C@]12CCC[C@H]3CN[C@]31CC[C@H](C(C)=O)[C@@](/C=N/O)(N(C)C)S2

conformer,shape,energy above the lowest (kcal/mol)
1,C1-O2-C3-C4 -51°; C12-C13-C14-C15 -72°; C13-C17-C18-N19 17°; C18-N19-O20-H47 179°; C13-C17-N21-C22 -167°,0.00
2,C1-O2-C3-C4 -56°; C12-C13-C14-C15 -70°; C13-C17-C18-N19 -136°; C18-N19-O20-H47 -179°; C13-C17-N21-C22 -172°,0.88
3,C1-O2-C3-C4 -53°; C12-C13-C14-C15 -59°; C13-C17-C18-N19 -2°; C18-N19-O20-H47 179°; C13-C17-N21-C22 51°,3.85
4,C1-O2-C3-C4 -53°; C12-C13-C14-C15 -50°; C13-C17-C18-N19 -8°; C18-N19-O20-H47 -179°; C13-C17-N21-C22 -84°,4.38
5,C1-O2-C3-C4 -45°; C12-C13-C14-C15 164°; C13-C17-C18-N19 -12°; C18-N19-O20-H47 180°; C13-C17-N21-C22 53°,4.61

CO[C@]12CCC[C@H]3CN[C@@]31CC[C@@H](C(C)=O)[C@](/C=N/O)(N(C)C)S2

conformer,shape,energy above the lowest (kcal/mol)
1,C1-O2-C3-C4 179°; C12-C13-C14-C15 71°; C13-C17-C18-N19 106°; C18-N19-O20-H47 -176°; C13-C17-N21-C22 -59°; O2 on C3 axial; S24 on C3 equatorial; C8 on C7 equatorial; N9 on C10 equatorial; C11 on C10 axial,0.00
2,C1-O2-C3-C4 -164°; C12-C13-C14-C15 -111°; C13-C17-C18-N19 110°; C18-N19-O20-H47 -178°; C13-C17-N21-C22 -64°; O2 on C3 axial; S24 on C3 equatorial; C8 on C7 equatorial; N9 on C10 equatorial; C11 on C10 axial,2.23
3,C1-O2-C3-C4 -50°; C12-C13-C14-C15 -145°; C13-C17-C18-N19 -102°; C18-N19-O20-H47 -176°; C13-C17-N21-C22 177°; O2 on C3 axial; S24 on C3 equatorial; C8 on C7 equatorial; N9 on C10 equatorial; C11 on C10 axial,3.32
4,C1-O2-C3-C4 -51°; C12-C13-C14-C15 -145°; C13-C17-C18-N19 -109°; C18-N19-O20-H47 179°; C13-C17-N21-C22 47°; O2 on C3 axial; S24 on C3 equatorial; C8 on C7 equatorial; N9 on C10 equatorial; C11 on C10 axial,4.29
5,C1-O2-C3-C4 -52°; C12-C13-C14-C15 -128°; C13-C17-C18-N19 -95°; C18-N19-O20-H47 178°; C13-C17-N21-C22 172°; hydrogen bond N9-H···O2 2.25 Å,4.62

CO[C@]12CCC[C@@H]3CN[C@]31CC[C@H](C(C)=O)[C@](/C=N/O)(N(C)C)S2

conformer,shape,energy above the lowest (kcal/mol)
1,C1-O2-C3-C4 -57°; C12-C13-C14-C15 161°; C13-C17-C18-N19 -123°; C18-N19-O20-H47 -180°; C13-C17-N21-C22 -54°,0.00
2,C1-O2-C3-C4 -58°; C12-C13-C14-C15 68°; C13-C17-C18-N19 80°; C18-N19-O20-H47 -179°; C13-C17-N21-C22 174°,0.31
3,C1-O2-C3-C4 -49°; C12-C13-C14-C15 -165°; C13-C17-C18-N19 -35°; C18-N19-O20-H47 -179°; C13-C17-N21-C22 52°,0.83
4,C1-O2-C3-C4 -58°; C12-C13-C14-C15 62°; C13-C17-C18-N19 -143°; C18-N19-O20-H47 -178°; C13-C17-N21-C22 -179°,1.24
5,C1-O2-C3-C4 -58°; C12-C13-C14-C15 139°; C13-C17-C18-N19 -106°; C18-N19-O20-H47 -180°; C13-C17-N21-C22 176°,1.98

CO[C@]12CCCC[C@H](C[C@H](O)C(C)C)[C@@H]1CN2

conformer,shape,energy above the lowest (kcal/mol)
1,C1-O2-C3-C4 -60°; C7-C8-C9-C10 -53°; C8-C9-C10-O11 -75°; C9-C10-O11-H33 70°; C9-C10-C12-C13 -174°; hydrogen bond O11-H···O2 1.77 Å,0.00
2,C1-O2-C3-C4 -59°; C7-C8-C9-C10 157°; C8-C9-C10-O11 -71°; C9-C10-O11-H33 53°; C9-C10-C12-C13 55°,1.07
3,C1-O2-C3-C4 -66°; C7-C8-C9-C10 156°; C8-C9-C10-O11 -72°; C9-C10-O11-H33 168°; C9-C10-C12-C13 57°,1.29
4,C1-O2-C3-C4 -67°; C7-C8-C9-C10 56°; C8-C9-C10-O11 -178°; C9-C10-O11-H33 -47°; C9-C10-C12-C13 59°,2.02
5,C1-O2-C3-C4 -59°; C7-C8-C9-C10 62°; C8-C9-C10-O11 -77°; C9-C10-O11-H33 -46°; C9-C10-C12-C13 56°,2.62

CO[C@]12CCCC[C@H](C[C@@H](O)C(C)C)[C@H]1CN2

conformer,shape,energy above the lowest (kcal/mol)
1,C1-O2-C3-C4 -177°; C7-C8-C9-C10 75°; C8-C9-C10-O11 65°; C9-C10-O11-H33 -172°; C9-C10-C12-C13 -172°,0.00
2,C1-O2-C3-C4 178°; C7-C8-C9-C10 59°; C8-C9-C10-O11 59°; C9-C10-O11-H33 -178°; C9-C10-C12-C13 -57°,2.23
3,C1-O2-C3-C4 -57°; C7-C8-C9-C10 77°; C8-C9-C10-O11 72°; C9-C10-O11-H33 -57°; C9-C10-C12-C13 175°,2.89
4,C1-O2-C3-C4 -178°; C7-C8-C9-C10 73°; C8-C9-C10-O11 54°; C9-C10-O11-H33 61°; C9-C10-C12-C13 55°,3.43
5,C1-O2-C3-C4 -55°; C7-C8-C9-C10 68°; C8-C9-C10-O11 -76°; C9-C10-O11-H33 -52°; C9-C10-C12-C13 57°,3.99